Enthalpies of isomers, calculated (gas phase, 298.15 K)

C12H15N (±1 kJ/mol):

isomer: relative enthalpy (kJ/mol)
- CC/C=C/C=N/Cc1ccccc1: 0.0
- CC/C=C\C=N\Cc1ccccc1: 8.1
- CC/C=C/C=N\Cc1ccccc1: 13.4
- CC/C=C\C=N/Cc1ccccc1: 22.2

C8H16O3 (±2 kJ/mol):

- C[C@H](O)C(=O)OCC(C)(C)C: 0.0
- CC[C@H](O)C(=O)OCC(C)C: 9.9
- OCC[C@]1(O)CCC[C@@H](O)C1: 29.5
- CO[C@H]1COCO[C@@H]1C(C)C: 148.2

C2H3BrClN (±0.6 kJ/mol):

- ClC/N=C\Br: 0.0
- ClC/N=C/Br: 13.2